## Heats of reaction (computed, isolated molecules, 298.15 K, from a machine-learned potential, ±0.7 kcal/mol)

reaction	type	heat of reaction (kcal/mol)
CSc1ccc(NC(C)=O)c(C(=O)O)c1 + methylamine, CN = CNC(=O)c1cc(SC)ccc1NC(C)=O + water, O	condensation of the acid with methylamine	-7.1
CSc1ccc(NC(C)=O)c(C(=O)O)c1 + water, O = acetic acid, CC(=O)O + CSc1ccc(N)c(C(=O)O)c1	hydrolysis of the C(=O)-N bond	0.6
CSc1ccc(NC(C)=O)c(C(=O)O)c1 + methane, C = CSc1ccc(NC(C)=O)c(C)c1 + formic acid, O=CO	exchange of groups with methane	12.8
N#Cc1ccc(O)cc1 + nitric acid, O[N+](=O)[O-] = N#Cc1ccc(O)cc1[N+](=O)[O-] + water, O	nitration of the aromatic ring with nitric acid	-23.3
N#Cc1ccc(O)cc1 + chlorine, ClCl = N#Cc1ccc(O)cc1Cl + hydrogen chloride, Cl	chlorination of the aromatic ring	-27.0
N#Cc1ccc(O)cc1 + water, O = NC(=O)c1ccc(O)cc1	addition of water to the C≡N bond	-17.4
N#Cc1ccc(O)cc1 + nitric acid, O[N+](=O)[O-] = N#Cc1ccc(O)c([N+](=O)[O-])c1 + water, O	nitration of the aromatic ring with nitric acid	-31.1
Cc1cccc(NC(=O)C[N+](=O)[O-])c1 + chlorine, ClCl = Cc1cccc(NC(=O)C(Cl)[N+](=O)[O-])c1 + hydrogen chloride, Cl	chlorination of a saturated carbon	-22.1
Cc1cccc(NC(=O)C[N+](=O)[O-])c1 + methane, C = CC(=O)Nc1cccc(C)c1 + nitromethane, C[N+](=O)[O-]	exchange of groups with methane	1.0
Cc1cccc(NC(=O)C[N+](=O)[O-])c1 + nitric acid, O[N+](=O)[O-] = Cc1ccc([N+](=O)[O-])c(NC(=O)C[N+](=O)[O-])c1 + water, O	nitration of the aromatic ring with nitric acid	-28.6
Cc1cccc(NC(=O)C[N+](=O)[O-])c1 + 3 hydrogen, [H][H] = Cc1cccc(NC(=O)CN)c1 + 2 water, O	reduction of the nitro group with hydrogen	-108.6
C#CCNC(=O)OCC=O + hydrogen, [H][H] = C=CCNC(=O)OCC=O	hydrogenation of the C#C bond to C=C	-42.9
C#CCNC(=O)OCC=O + water, O = C#CCNC(=O)O + O=CCO	hydrolysis of the C(=O)-O bond	0.3
C#CCNC(=O)OCC=O + hydrogen, [H][H] = C#CCNC(=O)OCCO	hydrogenation of the C=O bond	-20.7
C#CCNC(=O)OCC=O + methylamine, CN = C#CCNC(=O)OCC=NC + water, O	imine formation with methylamine	-5.6